Calculated reaction enthalpies from bond strengths (isolated molecules, 298.15 K, bond dissociation enthalpies in kJ/mol, machine-learned potential, ±2 kJ/mol)

O=C(NCCO)OCO + CCl (chloromethane) → CO (methanol) + O=C(NCCCl)OCO; broken O-C in O=C(NCCO)OCO 401, C-Cl in CCl (chloromethane) 350; formed O-C in CO (methanol) 384, C-Cl in O=C(NCCCl)OCO 359; ΔH 751 - 743 = 8 kJ/mol